Relaxed molecules, computed positions (Å). Atoms in the order of the SMILES, hydrogens last

CC(=O)CC(=N)CC(F)F

Bonds of each atom but hydrogen, with their lengths:
C1: C2 1.504, H11 1.091, H12 1.084, H13 1.091
C2: C1 1.504, O3 1.212, C4 1.517
O3: C2 1.212
C4: C2 1.517, C5 1.502, H14 1.090, H15 1.095
C5: C4 1.502, N6 1.272, C7 1.517
N6: C5 1.272, H16 1.019
C7: C5 1.517, C8 1.508, H17 1.089, H18 1.091
C8: C7 1.508, F9 1.364, F10 1.361, H19 1.086
F9: C8 1.364
F10: C8 1.361

Positions:
C1 1.558 -0.266 -2.581
C2 0.843 -0.337 -1.260
O3 0.714 -1.376 -0.650
C4 0.297 0.974 -0.728
C5 -0.160 0.884 0.700
N6 0.489 1.543 1.573
C7 -1.373 0.022 0.994
C8 -1.075 -1.115 1.938
F9 -0.756 -0.629 3.172
F10 -2.198 -1.867 2.097
H11 0.955 0.271 -3.314
H12 1.784 -1.265 -2.937
H13 2.485 0.295 -2.453
H14 1.065 1.744 -0.808
H15 -0.530 1.271 -1.381
H16 0.096 1.401 2.502
H17 -1.768 -0.416 0.079
H18 -2.156 0.629 1.451
H19 -0.268 -1.761 1.605

COC(=O)C1=CCC[C@@H]1C1CC1

Bonds of each atom but hydrogen, with their lengths:
C1: O2 1.430, H13 1.088, H14 1.084, H15 1.086
O2: C1 1.430, C3 1.345
C3: O2 1.345, O4 1.208, C5 1.473
O4: C3 1.208
C5: C3 1.473, C6 1.340, C9 1.511
C6: C5 1.340, C7 1.502, H16 1.080
C7: C6 1.502, C8 1.540, H17 1.089, H18 1.095
C8: C7 1.540, C9 1.542, H19 1.090, H20 1.088
C9: C5 1.511, C8 1.542, C10 1.511, H21 1.092
C10: C9 1.511, C11 1.500, C12 1.502, H22 1.085
C11: C10 1.500, C12 1.505, H23 1.079, H24 1.080
C12: C10 1.502, C11 1.505, H25 1.079, H26 1.081

Positions:
C1 -2.865 1.609 -2.288
O2 -2.385 0.620 -1.374
C3 -1.045 0.574 -1.264
O4 -0.308 1.310 -1.875
C5 -0.586 -0.477 -0.340
C6 -1.358 -1.397 0.254
C7 -0.543 -2.318 1.116
C8 0.898 -2.030 0.656
C9 0.862 -0.602 0.074
C10 1.232 0.446 1.097
C11 1.727 1.788 0.645
C12 2.679 0.807 1.275
H13 -2.559 2.602 -1.967
H14 -3.945 1.518 -2.276
H15 -2.475 1.425 -3.285
H16 -2.431 -1.454 0.148
H17 -0.824 -3.363 0.996
H18 -0.695 -2.072 2.172
H19 1.165 -2.735 -0.131
H20 1.631 -2.125 1.455
H21 1.531 -0.495 -0.782
H22 0.624 0.432 1.995
H23 1.791 1.948 -0.420
H24 1.444 2.655 1.224
H25 3.039 1.014 2.271
H26 3.391 0.316 0.626